**Effects of one substituent, computed (isolated molecules, 298.15 K, ±2 kJ/mol)**

Bond dissociation enthalpy

| substituent | molecule | product | bond dissociation enthalpy (kJ/mol) |
| --- | --- | --- | --- |
| H | CCOS(C)(=O)=O | C[CH]OS(C)(=O)=O + [H] | 410.6 |
| amino | CS(=O)(=O)OCCN | CS(=O)(=O)O[CH]CN + [H] | 419.4 |
| trifluoromethyl | CS(=O)(=O)OCCC(F)(F)F | CS(=O)(=O)O[CH]CC(F)(F)F + [H] | 414.6 |
| methyl | CCCOS(C)(=O)=O | CC[CH]OS(C)(=O)=O + [H] | 417.7 |
| acetyl | CC(=O)CCOS(C)(=O)=O | CC(=O)C[CH]OS(C)(=O)=O + [H] | 414.0 |

| substituent | molecule | product | bond dissociation enthalpy (kJ/mol) |
| --- | --- | --- | --- |
| methoxy | COCOC(=O)NCO | COC[O] + O=[C]NCO | 406.2 |
| phenyl | O=C(NCO)OCc1ccccc1 | O=[C]NCO + [O]Cc1ccccc1 | 422.4 |
| mercapto | O=C(NCO)OCS | O=[C]NCO + [O]CS | 420.0 |
| dimethylamino | CN(C)COC(=O)NCO | CN(C)C[O] + O=[C]NCO | 420.4 |
| acetyl | CC(=O)COC(=O)NCO | CC(=O)C[O] + O=[C]NCO | 420.7 |

Exchange of bromine for chlorine with Cl

| substituent | molecule | product | reaction enthalpy (kJ/mol) |
| --- | --- | --- | --- |
| H | CC(=O)CCCBr | CC(=O)CCCCl + Br | 9.3 |
| methyl | CC(=O)CCC(C)Br | CC(=O)CCC(C)Cl + Br | 7.9 |
| mercapto | CC(=O)CCC(S)Br | CC(=O)CCC(S)Cl + Br | 8.8 |
| aminomethyl | CC(=O)CCC(Br)CN | CC(=O)CCC(Cl)CN + Br | 6.6 |
| 4-methoxyphenyl | COc1ccc(C(Br)CCC(C)=O)cc1 | COc1ccc(C(Cl)CCC(C)=O)cc1 + Br | 10.6 |